# Geometry (calculated, gas phase, Å, at the energy minimum)

## C=CC/C(COC)=N\O, C6H11NO2

20
C=CC/C(COC)=N\O C6H11NO2
H -1.49 0.62 -2.31
H 0.17 -1.95 -2.57
C -0.90 -0.49 -0.50
H -2.15 2.74 0.52
C -0.96 -0.27 -1.98
C 1.20 -0.55 2.55
H 1.78 1.29 0.85
O 1.60 -0.75 1.21
H 1.85 0.19 -0.55
H 1.74 0.29 2.99
H -0.41 -1.44 -0.28
N -0.57 1.74 0.51
C 1.36 0.38 0.40
C -0.38 -1.07 -2.88
H -0.43 -0.86 -3.93
H 1.43 -1.46 3.09
C -0.11 0.60 0.16
H 0.12 -0.35 2.62
O -1.94 1.86 0.19
H -1.91 -0.51 -0.08

Rotational constants (GHz): 1.913, 1.191, 0.829

## O=C(Cc1ccncc1)C[C@H](O)C(F)F, C10H11F2NO2

26
O=C(Cc1ccncc1)C[C@H](O)C(F)F C10H11F2NO2
H -0.92 3.25 0.76
H -1.31 -1.16 1.61
C -1.74 2.32 -2.15
C 0.72 -1.45 1.00
H -1.71 3.32 -2.57
F -3.05 1.97 -1.98
C -0.99 2.22 -0.84
F -1.21 1.44 -3.04
C 3.01 -1.84 0.42
O -1.46 3.27 -0.04
H -0.10 -0.54 2.76
C 2.06 -1.09 1.10
H 0.07 2.35 -1.08
C -0.35 -0.65 1.71
C 0.41 -2.55 0.20
H -0.62 -2.88 0.09
H -2.25 0.71 0.04
N 2.72 -2.89 -0.34
C -1.19 0.86 -0.19
H 4.06 -1.57 0.49
H -0.89 0.05 -0.86
C -0.42 0.73 1.10
H 1.21 -4.09 -1.06
C 1.44 -3.23 -0.44
O 0.14 1.68 1.62
H 2.36 -0.24 1.70

Rotational constants (GHz): 1.010, 0.308, 0.270

## C[C@H]1CCN(C[C@H](N)C[C@H]2CCC[C@@]2(C)N(C)C)C1, C16H33N3

52
C[C@H]1CCN(C[C@H](N)C[C@H]2CCC[C@@]2(C)N(C)C)C1 C16H33N3
H 5.72 -3.51 -3.28
C -3.49 1.44 2.54
C -3.91 0.35 -0.19
H -3.59 3.66 -0.07
H -1.81 -0.39 1.67
C 3.88 -2.87 -2.34
H 2.98 -1.05 -3.07
H 4.68 -3.14 -0.32
C -0.54 1.11 2.61
H -4.80 0.22 0.44
H -2.43 3.77 1.89
H -1.35 3.26 0.58
C -2.53 1.64 1.36
H 3.52 -3.89 -2.18
H -1.25 0.33 -0.69
H -0.92 0.73 3.56
C 4.46 -2.33 -1.02
N -3.21 1.60 0.05
H -2.98 1.60 3.49
H -4.47 2.65 -1.21
H 5.24 -1.86 -3.68
H -0.06 1.44 -0.03
H -0.89 3.06 3.54
C 4.87 -2.87 -3.50
N -0.20 -1.92 0.38
C 1.15 -0.70 -1.18
H -3.25 -0.50 -0.03
H 3.65 -0.34 -0.65
C -4.11 2.72 -0.18
H 0.46 -2.66 0.14
H 1.89 -2.45 -3.18
H -0.45 -2.05 1.35
H -4.23 0.33 -1.23
H -4.99 2.72 0.48
H 0.28 3.12 2.25
C 0.45 -0.63 0.16
C 2.66 -1.98 -2.57
H 3.21 -1.51 0.60
H 4.40 -3.23 -4.42
C -0.58 0.49 0.15
C -1.77 2.96 1.54
H 1.58 0.29 -1.42
N 2.17 -1.73 -1.23
C -1.39 0.60 1.44
H 0.40 -0.93 -1.94
H -4.32 2.15 2.49
H 0.50 0.78 2.53
H 5.39 -1.79 -1.19
C 3.37 -1.39 -0.47
C -0.66 2.66 2.56
H 1.21 -0.42 0.93
H -3.91 0.43 2.54

Rotational constants (GHz): 0.859, 0.141, 0.133

## CC(=O)CC[C@H](Cl)c1ccc([N+](=O)[O-])cc1, C11H12ClNO3

28
CC(=O)CC[C@H](Cl)c1ccc([N+](=O)[O-])cc1 C11H12ClNO3
O 3.22 -4.77 0.39
C -1.05 0.76 -0.70
Cl 1.13 2.33 -0.25
H -1.54 2.88 -0.66
O 3.89 -4.09 -1.55
H -4.22 3.31 0.38
H -2.83 1.85 -1.22
H 1.85 0.19 -1.93
C 1.82 -0.58 -1.17
H -1.54 -0.18 -0.45
C -3.53 3.11 1.20
C -2.02 1.91 -0.49
C 0.20 0.84 0.16
N 3.26 -3.95 -0.51
H -0.07 0.95 1.20
H -0.75 0.71 -1.75
C 2.54 -1.75 -1.34
C -2.66 1.92 0.88
C 1.76 -2.54 0.82
H -4.08 2.93 2.12
O -2.47 1.03 1.68
H -2.90 3.99 1.32
C 1.04 -1.36 0.98
H 3.14 -1.93 -2.22
C 1.06 -0.38 -0.01
H 0.45 -1.20 1.87
H 1.76 -3.31 1.57
C 2.50 -2.71 -0.34

Rotational constants (GHz): 1.151, 0.193, 0.177